Calculated enthalpies of isomers (gas phase, 298.15 K, machine-learned potential, ±1 kJ/mol):

**C14H17N**

isomer                            enthalpy above the lowest of these (kJ/mol)
N#CC[C@@H]1CC[C@@H](Cc2ccccc2)C1  0.3
N#CC[C@@H]1CC[C@H](Cc2ccccc2)C1   0.0

**C13H17NO4**

isomer                                      enthalpy above the lowest of these (kJ/mol)
COC(=O)[C@H]1CC[C@@H](C(=O)Oc2ccc[nH]2)CC1  1.1
COC(=O)[C@H]1CC[C@H](C(=O)Oc2ccc[nH]2)CC1   0.0

**C13H19N**

isomer                            enthalpy above the lowest of these (kJ/mol)
CC[C@@H]1CC[C@H](c2ccc(N)cc2)C1   0.0
CC[C@@H]1CC[C@@H](c2ccc(N)cc2)C1  0.5